**Electron affinities of radicals, calculated (gas phase, 298.15 K, ±2 kJ/mol)**

radical	anion	electron affinity (kJ/mol)
[O]Cc1ccncc1F	[O-]Cc1ccncc1F	244.9
O=Cc1cnccc1[S]	O=Cc1cnccc1[S-]	308.1
[O]c1cnccc1C=O	O=Cc1ccncc1[O-]	308.3